**Torsional energies (calculated, isolated molecules, the rest relaxed at each angle, atoms numbered as in the SMILES, hydrogens last, machine-learned potential, ±0.1 kcal/mol)**

N#CCBN:

C2-C3-B4-N5 angle (degrees)  energy (kcal/mol)
0                            0.0
30                           1.3
60                           3.5
90                           3.7
120                          3.2
150                          3.4
180                          3.8
210                          3.4
240                          3.2
270                          3.7
300                          3.5
330                          1.3

CS(=O)(=O)c1ccc(CF)[nH]1:

C7-C8-C9-F10 angle (degrees)  energy (kcal/mol)
0                             2.4
30                            2.2
60                            1.4
90                            0.3
120                           0.0
150                           0.4
180                           1.1
210                           0.4
240                           0.0
270                           0.3
300                           1.4
330                           2.2

O=[N+]([O-])/C=C/O:

O1-N2-C4-C5 angle (degrees)  energy (kcal/mol)
0                            0.0
30                           1.3
60                           4.9
90                           7.7
120                          4.8
150                          1.3
180                          0.0
210                          1.3
240                          4.8
270                          7.7
300                          4.9
330                          1.3

Fc1ccc([C@@H]2CCO2)cc1:

C4-C5-C6-C7 angle (degrees)  energy (kcal/mol)
0                            2.0
30                           1.3
60                           0.1
90                           0.1
120                          0.6
150                          1.3
180                          2.0
210                          1.2
240                          0.2
270                          0.1
300                          0.6
330                          1.3